## Calculated enthalpies of isomers (gas phase, 298.15 K, machine-learned potential, ±0.2 kcal/mol)

### C10H20Si

{"isomer": "C=C(/C=C\\C(C)C)[Si](C)(C)C", "delta_h_relative_to_the_lowest_isomer_listed_kcal_per_mol": 2.7}
{"isomer": "C=C(/C=C/C(C)C)[Si](C)(C)C", "delta_h_relative_to_the_lowest_isomer_listed_kcal_per_mol": 0.0}

### C7H15NO2Si

{"isomer": "C[Si](C)(C)[C@@H]1N[C@@H]1CC(=O)O", "delta_h_relative_to_the_lowest_isomer_listed_kcal_per_mol": 2.3}
{"isomer": "C[Si](C)(C)[C@@H]1N[C@H]1CC(=O)O", "delta_h_relative_to_the_lowest_isomer_listed_kcal_per_mol": 0.0}